# Conformers (calculated, gas phase, atoms numbered as in the SMILES, hydrogens last, from a machine-learned potential, ±0.4 kJ/mol)

## O=C(OCc1ccc(F)cc1)OCC(F)F

conformer  shape                                                                                       ΔE (kJ/mol)
1          O1-C2-O3-C4 5°; C2-O3-C4-C5 81°; O3-C4-C5-C6 79°; O1-C2-O12-C13 1°; C2-O12-C13-C14 -79°     0.00
2          O1-C2-O3-C4 -4°; C2-O3-C4-C5 -83°; O3-C4-C5-C6 101°; O1-C2-O12-C13 1°; C2-O12-C13-C14 -79°  0.27
3          O1-C2-O3-C4 4°; C2-O3-C4-C5 82°; O3-C4-C5-C6 79°; O1-C2-O12-C13 -1°; C2-O12-C13-C14 -179°   2.21
4          O1-C2-O3-C4 -1°; C2-O3-C4-C5 179°; O3-C4-C5-C6 81°; O1-C2-O12-C13 -2°; C2-O12-C13-C14 79°   4.37
5          O1-C2-O3-C4 1°; C2-O3-C4-C5 176°; O3-C4-C5-C6 90°; O1-C2-O12-C13 2°; C2-O12-C13-C14 -78°    4.44

## CSc1ccc(C[C@@H](O)NN)c(Br)c1

conformer  shape                                                                                         ΔE (kJ/mol)
1          C1-S2-C3-C4 -2°; C5-C6-C7-C8 -94°; C6-C7-C8-O9 65°; C7-C8-O9-H23 -167°; C7-C8-N10-N11 -175°   0.00
2          C1-S2-C3-C4 1°; C5-C6-C7-C8 75°; C6-C7-C8-O9 -68°; C7-C8-O9-H23 -174°; C7-C8-N10-N11 -174°    1.48
3          C1-S2-C3-C4 -179°; C5-C6-C7-C8 -76°; C6-C7-C8-O9 168°; C7-C8-O9-H23 86°; C7-C8-N10-N11 -70°   4.22
4          C1-S2-C3-C4 -53°; C5-C6-C7-C8 99°; C6-C7-C8-O9 173°; C7-C8-O9-H23 -168°; C7-C8-N10-N11 -177°  5.79
5          C1-S2-C3-C4 -180°; C5-C6-C7-C8 93°; C6-C7-C8-O9 177°; C7-C8-O9-H23 178°; C7-C8-N10-N11 -51°   8.77

## NC(=O)c1ccc([C@@H](O)Cc2nnon2)cc1

conformer  shape                                                                                                                        ΔE (kJ/mol)
1          H18-N1-C2-O3 -159°; N1-C2-C4-C5 22°; C6-C7-C8-O9 142°; C7-C8-O9-H23 -56°; C7-C8-C10-C11 58°                                  0.00
2          H18-N1-C2-O3 10°; N1-C2-C4-C5 158°; C6-C7-C8-O9 139°; C7-C8-O9-H23 -58°; C7-C8-C10-C11 58°                                   0.51
3          H18-N1-C2-O3 -9°; N1-C2-C4-C5 19°; C6-C7-C8-O9 -22°; C7-C8-O9-H23 178°; C7-C8-C10-C11 171°; hydrogen bond O9-H···N12 2.13 Å  0.67
4          H18-N1-C2-O3 -9°; N1-C2-C4-C5 -164°; C6-C7-C8-O9 140°; C7-C8-O9-H23 -58°; C7-C8-C10-C11 60°                                  1.57
5          H18-N1-C2-O3 159°; N1-C2-C4-C5 159°; C6-C7-C8-O9 151°; C7-C8-O9-H23 -56°; C7-C8-C10-C11 -57°                                 5.34

## CO/N=C(/S)n1nnc(Cl)c1[P@@](C)CN

conformer  shape                                                                                              ΔE (kJ/mol)
1          C1-O2-N3-C4 173°; N3-C4-S5-H19 0°; N3-C4-N6-N7 123°; C9-C11-P12-C13 -57°; C11-P12-C14-N15 68°      0.00
2          C1-O2-N3-C4 -179°; N3-C4-S5-H19 -168°; N3-C4-N6-N7 131°; C9-C11-P12-C13 46°; C11-P12-C14-N15 -42°  5.07
3          C1-O2-N3-C4 180°; N3-C4-S5-H19 -5°; N3-C4-N6-N7 132°; C9-C11-P12-C13 46°; C11-P12-C14-N15 -41°     6.28
4          C1-O2-N3-C4 180°; N3-C4-S5-H19 -1°; N3-C4-N6-N7 -124°; C9-C11-P12-C13 -154°; C11-P12-C14-N15 180°  7.36